## Enthalpies of homolysis (calculated, gas phase, 298.15 K, from a machine-learned potential, ±0.5 kcal/mol)

### CCC1COC(C#N)C1

| bond | radicals formed | enthalpy of homolysis (kcal/mol) |
| --- | --- | --- |
| C-H | CCC1CO[C](C#N)C1 + hydrogen atom, [H] | 84.6 |
| C-C | ethyl radical, [CH2]C + N#CC1C[CH]CO1 | 87.3 |
| C-C | methyl radical, [CH3] + [CH2]C1COC(C#N)C1 | 89.6 |
| C-H | CCC1[CH]OC(C#N)C1 + hydrogen atom, [H] | 95.0 |
| C-H | CC[C]1COC(C#N)C1 + hydrogen atom, [H] | 96.9 |
| C-H | C[CH]C1COC(C#N)C1 + hydrogen atom, [H] | 98.8 |
| C-H | CCC1[CH]C(C#N)OC1 + hydrogen atom, [H] | 99.6 |
| C-H | [CH2]CC1COC(C#N)C1 + hydrogen atom, [H] | 101.5 |
| C-C | CCC1C[CH]OC1 + [C]#N | 112.7 |

### CCC1COC(C)C1

| bond | radicals formed | enthalpy of homolysis (kcal/mol) |
| --- | --- | --- |
| C-C | CCC1C[CH]OC1 + methyl radical, [CH3] | 85.9 |
| C-C | ethyl radical, [CH2]C + CC1C[CH]CO1 | 86.5 |
| C-C | methyl radical, [CH3] + [CH2]C1COC(C)C1 | 89.2 |
| C-H | CCC1CO[C](C)C1 + hydrogen atom, [H] | 92.5 |
| C-H | CCC1[CH]OC(C)C1 + hydrogen atom, [H] | 93.1 |
| C-H | CC[C]1COC(C)C1 + hydrogen atom, [H] | 96.5 |
| C-H | CCC1[CH]C(C)OC1 + hydrogen atom, [H] | 98.5 |
| C-H | C[CH]C1COC(C)C1 + hydrogen atom, [H] | 98.7 |
| C-H | [CH2]CC1COC(C)C1 + hydrogen atom, [H] | 101.4 |
| C-H | [CH2]C1CC(CC)CO1 + hydrogen atom, [H] | 102.5 |

### CCC1COC(CC)C1

| bond | radicals formed | enthalpy of homolysis (kcal/mol) |
| --- | --- | --- |
| C-C | CCC1C[CH]OC1 + ethyl radical, [CH2]C | 85.0 |
| C-C | ethyl radical, [CH2]C + CCC1C[CH]CO1 | 86.6 |
| C-C | methyl radical, [CH3] + [CH2]C1COC(CC)C1 | 89.3 |
| C-C | [CH2]C1CC(CC)CO1 + methyl radical, [CH3] | 90.6 |
| C-H | CC[C]1CC(CC)CO1 + hydrogen atom, [H] | 92.8 |
| C-H | CCC1[CH]OC(CC)C1 + hydrogen atom, [H] | 93.1 |
| C-H | CC[C]1COC(CC)C1 + hydrogen atom, [H] | 96.4 |
| C-H | CCC1[CH]C(CC)OC1 + hydrogen atom, [H] | 98.4 |
| C-H | C[CH]C1COC(CC)C1 + hydrogen atom, [H] | 98.7 |
| C-H | C[CH]C1CC(CC)CO1 + hydrogen atom, [H] | 99.8 |
| C-H | [CH2]CC1COC(CC)C1 + hydrogen atom, [H] | 101.4 |
| C-H | [CH2]CC1CC(CC)CO1 + hydrogen atom, [H] | 101.5 |

### CCC1COC(Cl)C1

| bond | radicals formed | enthalpy of homolysis (kcal/mol) |
| --- | --- | --- |
| C-Cl | CCC1C[CH]OC1 + chlorine atom, [Cl] | 83.8 |
| C-C | ethyl radical, [CH2]C + ClC1C[CH]CO1 | 87.3 |
| C-C | methyl radical, [CH3] + [CH2]C1COC(Cl)C1 | 89.6 |
| C-H | CCC1[CH]OC(Cl)C1 + hydrogen atom, [H] | 95.7 |
| C-H | CCC1CO[C](Cl)C1 + hydrogen atom, [H] | 96.4 |
| C-H | CC[C]1COC(Cl)C1 + hydrogen atom, [H] | 97.0 |
| C-H | CCC1[CH]C(Cl)OC1 + hydrogen atom, [H] | 97.6 |
| C-H | C[CH]C1COC(Cl)C1 + hydrogen atom, [H] | 98.8 |
| C-H | [CH2]CC1COC(Cl)C1 + hydrogen atom, [H] | 101.4 |

### CCC1COC(F)C1

| bond | radicals formed | enthalpy of homolysis (kcal/mol) |
| --- | --- | --- |
| C-C | ethyl radical, [CH2]C + FC1C[CH]CO1 | 87.4 |
| C-C | methyl radical, [CH3] + [CH2]C1COC(F)C1 | 89.5 |
| C-H | CCC1[CH]OC(F)C1 + hydrogen atom, [H] | 95.8 |
| C-H | CC[C]1COC(F)C1 + hydrogen atom, [H] | 97.3 |
| C-H | C[CH]C1COC(F)C1 + hydrogen atom, [H] | 98.8 |
| C-H | CCC1[CH]C(F)OC1 + hydrogen atom, [H] | 99.9 |
| C-H | CCC1CO[C](F)C1 + hydrogen atom, [H] | 100.3 |
| C-H | [CH2]CC1COC(F)C1 + hydrogen atom, [H] | 101.4 |
| C-F | CCC1C[CH]OC1 + fluorine atom, [F] | 117.7 |

### CCC1COC(O)C1

| bond | radicals formed | enthalpy of homolysis (kcal/mol) |
| --- | --- | --- |
| C-C | ethyl radical, [CH2]C + OC1C[CH]CO1 | 87.1 |
| C-C | methyl radical, [CH3] + [CH2]C1COC(O)C1 | 89.3 |
| C-H | CCC1[CH]OC(O)C1 + hydrogen atom, [H] | 94.7 |
| C-H | CCC1CO[C](O)C1 + hydrogen atom, [H] | 95.9 |
| C-H | CC[C]1COC(O)C1 + hydrogen atom, [H] | 96.9 |
| C-O | CCC1C[CH]OC1 + hydroxyl radical, [OH] | 98.7 |
| C-H | C[CH]C1COC(O)C1 + hydrogen atom, [H] | 99.0 |
| C-H | CCC1[CH]C(O)OC1 + hydrogen atom, [H] | 100.1 |
| C-H | [CH2]CC1COC(O)C1 + hydrogen atom, [H] | 101.3 |
| O-H | CCC1COC([O])C1 + hydrogen atom, [H] | 105.9 |